## Conformers, computed (gas phase, atoms numbered as in the SMILES, hydrogens last, ±0.4 kJ/mol)

### C#CC[C@@H](C=C)OC/C=C\CF

| conformer | shape | relative energy (kJ/mol) |
| --- | --- | --- |
| 1 | C2-C3-C4-C5 -59°; C3-C4-C5-C6 -120°; C3-C4-O7-C8 167°; C4-O7-C8-C9 176°; O7-C8-C9-C10 -15° | 0.0 |
| 2 | C2-C3-C4-C5 64°; C3-C4-C5-C6 -120°; C3-C4-O7-C8 168°; C4-O7-C8-C9 -179°; O7-C8-C9-C10 -126° | 1.3 |
| 3 | C2-C3-C4-C5 172°; C3-C4-C5-C6 122°; C3-C4-O7-C8 103°; C4-O7-C8-C9 69°; O7-C8-C9-C10 -121° | 1.9 |
| 4 | C2-C3-C4-C5 58°; C3-C4-C5-C6 109°; C3-C4-O7-C8 156°; C4-O7-C8-C9 -73°; O7-C8-C9-C10 -40° | 2.3 |
| 5 | C2-C3-C4-C5 173°; C3-C4-C5-C6 -122°; C3-C4-O7-C8 164°; C4-O7-C8-C9 -180°; O7-C8-C9-C10 -114° | 3.0 |

### C=C[C@@H](OC(=O)CC(=O)O)C(C)C

| conformer | shape | relative energy (kJ/mol) |
| --- | --- | --- |
| 1 | C1-C2-C3-O4 112°; C2-C3-O4-C5 -85°; C3-O4-C5-O6 -3°; O4-C5-C7-C8 -158°; C5-C7-C8-O9 161°; hydrogen bond O10-H···O6 1.75 Å | 0.0 |
| 2 | C1-C2-C3-O4 112°; C2-C3-O4-C5 -90°; C3-O4-C5-O6 0°; O4-C5-C7-C8 71°; C5-C7-C8-O9 11° | 2.9 |
| 3 | C1-C2-C3-O4 128°; C2-C3-O4-C5 -121°; C3-O4-C5-O6 -1°; O4-C5-C7-C8 171°; C5-C7-C8-O9 -172°; hydrogen bond O10-H···O6 1.73 Å | 4.4 |
| 4 | C1-C2-C3-O4 119°; C2-C3-O4-C5 -94°; C3-O4-C5-O6 1°; O4-C5-C7-C8 73°; C5-C7-C8-O9 5° | 5.7 |
| 5 | C1-C2-C3-O4 129°; C2-C3-O4-C5 -131°; C3-O4-C5-O6 1°; O4-C5-C7-C8 68°; C5-C7-C8-O9 12° | 5.7 |